Calculated deprotonation enthalpies (gas phase, 298.15 K, from a machine-learned potential, ±0.4 kcal/mol)

C=CCS:

ion formed: atom; deprotonation enthalpy (kcal/mol)
- C=CC[S-]: S; 352.7

C=CC1CCC(C=O)C1:

- C=CC1CC[C-](C=O)C1: C; 363.1

Oc1ncco1:

- [O-]c1ncco1: O; 334.7

SC1CCC(Br)C1:

- [S-]C1CCC(Br)C1: S; 345.5